**Computed conformers (gas phase, atoms numbered as in the SMILES, hydrogens last, ±0.4 kJ/mol)**

**CC(=O)OC[C@@H](O)[C@H]1CO1**

{"conformer": "1", "shape": "C1-C2-O4-C5 -176°; C2-O4-C5-C6 73°; O4-C5-C6-O7 -91°; C5-C6-O7-H17 40°; C5-C6-C8-C9 -148°; hydrogen bond O7-H···O3 1.88 Å", "delta_e_kj_per_mol": 0.00}
{"conformer": "2", "shape": "C1-C2-O4-C5 179°; C2-O4-C5-C6 180°; O4-C5-C6-O7 174°; C5-C6-O7-H17 81°; C5-C6-C8-C9 -153°; hydrogen bond O7-H···O10 2.17 Å", "delta_e_kj_per_mol": 5.32}
{"conformer": "3", "shape": "C1-C2-O4-C5 -179°; C2-O4-C5-C6 80°; O4-C5-C6-O7 59°; C5-C6-O7-H17 73°; C5-C6-C8-C9 -151°", "delta_e_kj_per_mol": 6.30}
{"conformer": "4", "shape": "C1-C2-O4-C5 -179°; C2-O4-C5-C6 -176°; O4-C5-C6-O7 -64°; C5-C6-O7-H17 77°; C5-C6-C8-C9 -159°", "delta_e_kj_per_mol": 6.45}
{"conformer": "5", "shape": "C1-C2-O4-C5 180°; C2-O4-C5-C6 94°; O4-C5-C6-O7 170°; C5-C6-O7-H17 174°; C5-C6-C8-C9 105°", "delta_e_kj_per_mol": 7.43}

**CC(=O)OC[C@@H](O)N(C)C**

{"conformer": "1", "shape": "C1-C2-O4-C5 -179°; C2-O4-C5-C6 67°; O4-C5-C6-O7 -95°; C5-C6-O7-H17 48°; C5-C6-N8-C9 -179°; hydrogen bond O7-H···O3 1.87 Å", "delta_e_kj_per_mol": 0.00}
{"conformer": "2", "shape": "C1-C2-O4-C5 -175°; C2-O4-C5-C6 -79°; O4-C5-C6-O7 91°; C5-C6-O7-H17 -35°; C5-C6-N8-C9 172°; hydrogen bond O7-H···O3 1.91 Å", "delta_e_kj_per_mol": 0.69}
{"conformer": "3", "shape": "C1-C2-O4-C5 177°; C2-O4-C5-C6 87°; O4-C5-C6-O7 -48°; C5-C6-O7-H17 -32°; C5-C6-N8-C9 169°; hydrogen bond O7-H···O3 2.01 Å", "delta_e_kj_per_mol": 3.16}
{"conformer": "4", "shape": "C1-C2-O4-C5 180°; C2-O4-C5-C6 -178°; O4-C5-C6-O7 61°; C5-C6-O7-H17 -53°; C5-C6-N8-C9 -65°", "delta_e_kj_per_mol": 3.28}
{"conformer": "5", "shape": "C1-C2-O4-C5 -179°; C2-O4-C5-C6 -81°; O4-C5-C6-O7 -175°; C5-C6-O7-H17 171°; C5-C6-N8-C9 87°", "delta_e_kj_per_mol": 4.20}